Computed acidities of FC1CCCCC1S (isolated molecules, 298.15 K, ±0.5 kcal/mol):

ion formed     atom  deprotonation enthalpy (kcal/mol)
FC1CCCCC1[S-]  S     346.7